Enthalpies of isomers, computed (gas phase, 298.15 K):

C9H18NP (±0.9 kJ/mol):

isomer,enthalpy above the lowest of these (kJ/mol)
CP(C)[C@@]12CC[C@@H]1CCNC2,0.0
CP(C)[C@@]12CC[C@H]1CCNC2,50.5

C12H20N6O2S (±1.3 kJ/mol):

isomer,enthalpy above the lowest of these (kJ/mol)
CC[C@@H]1Nc2[nH]c(O)nc2[C@@H]2C[C@H](N)CN[C@@]2(/C=N/O)S1,0.0
CC[C@@H]1Nc2[nH]c(O)nc2[C@@H]2C[C@H](N)CN[C@@]2(/C=N\O)S1,1.0
CC[C@@H]1Nc2[nH]c(O)nc2[C@@H]2C[C@@H](N)CN[C@@]2(/C=N/O)S1,2.0
CC[C@@H]1Nc2[nH]c(O)nc2[C@@H]2C[C@@H](N)CN[C@]2(/C=N\O)S1,24.3

C16H25N4O3P (±1.4 kJ/mol):

isomer,enthalpy above the lowest of these (kJ/mol)
CO[C@@H]1CC[C@H](/N=C/c2ccccc2[P@@](C)C[N+](=O)[O-])C[C@@H]1NN,0.0
CO[C@@H]1CC[C@@H](/N=C/c2ccccc2[P@@](C)C[N+](=O)[O-])C[C@H]1NN,12.0
CO[C@@H]1CC[C@@H](/N=C\c2ccccc2[P@@](C)C[N+](=O)[O-])C[C@@H]1NN,42.2

C4H6ClF2N (±1.5 kJ/mol):

isomer,enthalpy above the lowest of these (kJ/mol)
N=C(CCCl)C(F)F,0.0
FC(F)[N@@]1C[C@@H]1CCl,60.7
FC(F)[C@@H]1N[C@H]1CCl,62.5

C11H20O (±2 kJ/mol):

isomer,enthalpy above the lowest of these (kJ/mol)
CC(C)CC(=O)/C=C/C(C)(C)C,0.0
CC(C)(C)/C=C(\O)CC1CCC1,90.1
CC(C)(C)/C=C/[C@@H](O)C1CCC1,97.6
C=CO[C@@H](/C=C/CC)C(C)(C)C,101.0
CC(C)(C)/C=C/OCC1CCC1,133.4

C6H7NO2S (±1.9 kJ/mol):

isomer,enthalpy above the lowest of these (kJ/mol)
Cc1csc(C(=O)O)c1N,0.0
NS(=O)(=O)c1ccccc1,100.1
COc1sncc1C(C)=O,161.6
CCOc1cc(C=O)ns1,172.2
Cc1ccoc1/C(S)=N/O,283.8

C11H12O2S (±3 kJ/mol):

isomer,enthalpy above the lowest of these (kJ/mol)
Cc1ccc(/C=C/C(=O)OCS)cc1,0.0
O=C(/C=C/Cc1ccccc1)OCS,20.3
C=C(C)/C=C/C(=O)OCc1cccs1,73.9
O=C(/C=C/c1cccs1)OCC1CC1,108.5
O=C(/C=C/C1CC1)OCc1cccs1,121.1
C[S@@](=O)/C=C/C=C/Oc1ccccc1,199.9

C7H9F3O3S (±1 kJ/mol):

isomer,enthalpy above the lowest of these (kJ/mol)
COC(=O)[C@@H]1CCS[C@H]1OC(F)(F)F,0.0
COC(=O)[C@@H]1CCS[C@@H]1OC(F)(F)F,0.2